Conformers (calculated, gas phase, atoms numbered as in the SMILES, hydrogens last, machine-learned potential, ±0.4 kJ/mol)

**C[C@@H](Nc1nnccc1S(C)(=O)=O)c1nnon1**

conformer  shape                                                                                                         energy above the lowest (kJ/mol)
1          C1-C2-N3-C4 -174°; C2-N3-C4-N5 11°; C8-C9-S10-C11 -100°; C1-C2-C14-N15 -93°; hydrogen bond N3-H···O13 2.02 Å  0.0
2          C1-C2-N3-C4 -77°; C2-N3-C4-N5 -7°; C8-C9-S10-C11 -107°; C1-C2-C14-N15 58°; hydrogen bond N3-H···O12 2.06 Å    0.9
3          C1-C2-N3-C4 -173°; C2-N3-C4-N5 10°; C8-C9-S10-C11 104°; C1-C2-C14-N15 73°; hydrogen bond N3-H···O13 2.05 Å    1.3
4          C1-C2-N3-C4 68°; C2-N3-C4-N5 0°; C8-C9-S10-C11 102°; C1-C2-C14-N15 -161°; hydrogen bond N3-H···O12 2.02 Å     5.9

**C=C(C)c1ccnc(N)n1**

conformer  shape                                 energy above the lowest (kJ/mol)
1          C1-C2-C4-C5 -176°; N7-C8-N9-H18 -18°  0.0
2          C1-C2-C4-C5 22°; N7-C8-N9-H18 -163°   0.7

**O=S(=O)(CCCO)c1ccc[nH]1**

conformer  shape                                                                                                                                                      energy above the lowest (kJ/mol)
1          O1-S2-C4-C5 -165°; S2-C4-C5-C6 -65°; C4-C5-C6-O7 76°; C5-C6-O7-H19 -78°; O1-S2-C8-C9 11°; hydrogen bond O7-H···O3 1.86 Å; hydrogen bond N12-H···O7 1.96 Å  0.0
2          O1-S2-C4-C5 -61°; S2-C4-C5-C6 66°; C4-C5-C6-O7 -83°; C5-C6-O7-H19 74°; O1-S2-C8-C9 39°; hydrogen bond O7-H···O1 1.90 Å                                     10.9
3          O1-S2-C4-C5 77°; S2-C4-C5-C6 -55°; C4-C5-C6-O7 -48°; C5-C6-O7-H19 86°; O1-S2-C8-C9 -166°; hydrogen bond O7-H···O1 2.08 Å                                   12.0
4          O1-S2-C4-C5 -168°; S2-C4-C5-C6 -57°; C4-C5-C6-O7 -44°; C5-C6-O7-H19 83°; O1-S2-C8-C9 42°; hydrogen bond O7-H···O3 2.11 Å                                   13.7
5          O1-S2-C4-C5 -62°; S2-C4-C5-C6 -73°; C4-C5-C6-O7 83°; C5-C6-O7-H19 -67°; O1-S2-C8-C9 166°; hydrogen bond O7-H···O3 1.93 Å                                   16.7

**CO[C@@H](O)CB(O)O**

conformer  shape                                                                                                                        energy above the lowest (kJ/mol)
1          C1-O2-C3-O4 65°; O2-C3-O4-H13 71°; O2-C3-C5-B6 -57°; C3-C5-B6-O7 -154°; C5-B6-O7-H16 -177°; hydrogen bond O8-H···O2 1.92 Å   0.0
2          C1-O2-C3-O4 68°; O2-C3-O4-H13 57°; O2-C3-C5-B6 -177°; C3-C5-B6-O7 -155°; C5-B6-O7-H16 -178°; hydrogen bond O8-H···O4 1.97 Å  1.6
3          C1-O2-C3-O4 65°; O2-C3-O4-H13 68°; O2-C3-C5-B6 -59°; C3-C5-B6-O7 -153°; C5-B6-O7-H16 2°; hydrogen bond O8-H···O2 1.93 Å      9.6

**COC(=O)C/C=N/CCc1ccccc1**

conformer  shape                                                                                     energy above the lowest (kJ/mol)
1          C1-O2-C3-O4 1°; O2-C3-C5-C6 65°; C3-C5-C6-N7 118°; C6-N7-C8-C9 108°; N7-C8-C9-C10 -66°    0.0
2          C1-O2-C3-O4 0°; O2-C3-C5-C6 167°; C3-C5-C6-N7 -128°; C6-N7-C8-C9 112°; N7-C8-C9-C10 -65°  4.2

**CN(C)[C@@H]1CCCC[C@H]1[N+](=O)[O-]**

conformer  shape                                                                            energy above the lowest (kJ/mol)
1          C1-N2-C4-C5 50°; C8-C9-N10-O11 -116°; N2 on C4 equatorial; N10 on C9 equatorial  0.0
2          C1-N2-C4-C5 75°; C8-C9-N10-O11 60°; N2 on C4 equatorial; N10 on C9 equatorial    3.9
3          C1-N2-C4-C5 -170°; C8-C9-N10-O11 -2°; N2 on C4 axial; N10 on C9 axial            12.0
4          C1-N2-C4-C5 154°; C8-C9-N10-O11 -97°; N2 on C4 equatorial; N10 on C9 equatorial  13.8
5          C1-N2-C4-C5 -76°; C8-C9-N10-O11 70°                                              24.9